Computed conformers (isolated molecules, atoms numbered as in the SMILES, hydrogens last, ±0.004 eV)

CP(C)[C@@H](C=O)/C=C\CN

conformer	shape	energy above the lowest (eV)
1	C1-P2-C4-C5 -82°; P2-C4-C5-O6 104°; P2-C4-C7-C8 97°; C7-C8-C9-N10 119°; C8-C9-N10-H23 63°	0.000
2	C1-P2-C4-C5 -81°; P2-C4-C5-O6 105°; P2-C4-C7-C8 97°; C7-C8-C9-N10 127°; C8-C9-N10-H23 -64°	0.000
3	C1-P2-C4-C5 -180°; P2-C4-C5-O6 104°; P2-C4-C7-C8 100°; C7-C8-C9-N10 -124°; C8-C9-N10-H23 55°	0.009
4	C1-P2-C4-C5 73°; P2-C4-C5-O6 -97°; P2-C4-C7-C8 113°; C7-C8-C9-N10 -121°; C8-C9-N10-H23 69°	0.026
5	C1-P2-C4-C5 -62°; P2-C4-C5-O6 91°; P2-C4-C7-C8 81°; C7-C8-C9-N10 119°; C8-C9-N10-H23 -52°	0.027

CP(C)[C@@H](C=O)/C=C/N

conformer	shape	energy above the lowest (eV)
1	C1-P2-C4-C5 176°; P2-C4-C5-O6 107°; P2-C4-C7-C8 99°; C7-C8-N9-H20 -146°	0.000
2	C1-P2-C4-C5 175°; P2-C4-C5-O6 106°; P2-C4-C7-C8 100°; C7-C8-N9-H20 148°	0.020
3	C1-P2-C4-C5 69°; P2-C4-C5-O6 -97°; P2-C4-C7-C8 120°; C7-C8-N9-H20 18°	0.027
4	C1-P2-C4-C5 -45°; P2-C4-C5-O6 -88°; P2-C4-C7-C8 117°; C7-C8-N9-H20 -149°	0.053
5	C1-P2-C4-C5 66°; P2-C4-C5-O6 2°; P2-C4-C7-C8 118°; C7-C8-N9-H20 -151°	0.067